**Calculated geometry (isolated molecules, Å, at the energy minimum)**

51
C21H29N
C 3.7507 1.1392 0.4387
H -4.1279 0.5206 -1.0797
C 4.6718 1.9653 1.0699
C 0.7085 0.4445 -0.1782
H -3.4168 -1.6781 -0.1321
C 0.3324 -1.4635 -1.8334
H -1.2458 -1.0607 0.7091
C -3.2632 1.1738 -0.9822
C 1.2584 -1.4947 1.2990
C -2.2987 0.7079 0.1070
H -0.7468 -4.1653 -2.3385
C 1.8193 -0.4481 0.4385
H 2.3396 -0.9640 -0.3694
N 0.8092 -2.3147 1.9804
H -2.8496 3.2004 1.1101
H -2.9684 -1.2918 -1.7740
H -1.1015 2.3813 -0.5136
C 2.8713 0.4740 2.5734
H -2.8817 0.5251 1.0169
H -0.1711 0.6477 1.7926
H 5.3739 2.5369 0.4798
H 5.4110 2.6901 2.9521
H 3.8082 1.3569 4.2860
C -2.5670 -1.6385 -0.8189
C 2.8400 0.3906 1.1847
H -2.7631 1.2184 -1.9520
H 3.7402 1.0721 -0.6423
H 0.6841 2.0722 1.2416
H -0.6311 0.4053 -1.8368
C -1.8763 2.8257 1.4268
H -3.6297 2.1757 -0.7581
H -1.2317 -1.3277 -3.2987
H -1.2344 -3.2121 -0.2142
H 0.6795 -2.2445 -1.1518
H 0.0420 -2.4356 -3.7369
H 1.2251 -1.0567 -2.3185
H -2.1803 -3.4954 -3.0855
C -0.3231 -0.3102 -1.0649
H -1.2149 3.6812 1.5651
H -2.7639 -3.7883 -0.8208
C 0.0210 1.2708 0.9117
C -0.5655 -2.0952 -2.8970
C -1.3813 -3.2770 -2.3734
C -1.2992 1.8400 0.4199
C 3.7942 1.3013 3.2068
C -1.9859 -3.0423 -0.9888
H -2.0045 2.3394 2.3958
H 1.2518 1.1321 -0.8339
C -1.5813 -0.6226 -0.2348
H 2.1792 -0.1117 3.1637
C 4.6936 2.0503 2.4587

Structure: C[C@H]1[C@H]2CCCCC[C@@H]2[C@H]([C@H](C#N)c2ccccc2)C[C@@H]1C

51
C21H29N
H 1.5192 -0.7517 2.1074
C -1.0578 -1.6654 -1.2142
H -0.7342 -2.5103 4.2538
C 0.1125 -0.2542 0.5557
C 2.4372 3.1914 -2.5045
H -1.9407 -0.5092 -2.7798
C -1.8649 -0.4507 -1.6893
C -3.2897 -0.4426 -1.1417
C -0.3826 -0.7393 3.0818
H -1.6093 1.0168 0.7361
C -0.0710 -2.8047 0.8381
C -1.1220 0.8428 -1.3582
H -1.6623 -1.4037 0.7965
H 0.8736 -2.3895 3.5740
H -1.7041 -2.5462 -1.3012
C -0.1862 -2.2308 3.3515
C 0.5823 -0.1948 2.0213
H -3.8157 -1.3559 -1.4218
H -3.8464 0.4045 -1.5430
C 2.5005 2.0091 0.0037
H 2.5360 1.5550 0.9850
H 0.3465 3.4960 -2.1405
H 0.7391 -2.7692 -1.7484
H 0.8357 -1.0527 -2.1196
H 1.0197 -2.7215 0.8562
H -3.3180 -0.3646 -0.0552
C -0.6038 -3.1675 2.2230
H 2.4054 3.6595 -3.4781
H -0.1466 -2.1122 -3.1217
H -1.6964 -3.1924 2.1642
C -0.9192 3.4196 0.0701
H -1.7438 1.6969 -1.6386
H 0.2928 2.4155 1.3818
H 4.5961 1.7321 -0.3446
H -0.2190 0.9013 -1.9690
C -0.7101 0.9691 0.1112
C 3.6666 2.1094 -0.7470
H -1.4211 -0.5303 2.8102
C -0.7078 -1.5251 0.2744
H -0.3006 -3.6329 0.1635
C 0.0257 2.3269 0.3289
C 0.1645 -1.9108 -2.0962
C 3.6372 2.6972 -2.0064
H -0.2880 -4.1808 2.4806
C 1.2903 2.4924 -0.4936
N -1.6825 4.2624 -0.1423
H 4.5429 2.7775 -2.5906
C 1.2724 3.0933 -1.7517
H -0.2040 -0.2054 4.0166
H 0.8404 0.8313 2.2809
H 1.0107 -0.2857 -0.0690

Structure: C[C@H]1[C@H]2CCCCC[C@@H]2[C@@H]([C@H](C#N)c2ccccc2)C[C@@H]1C

19
C6H11BrO
C -1.3936 -1.0135 -1.2398
H -1.8260 -1.0200 -2.2428
Br 1.0349 -1.6766 -2.5263
H 0.9524 2.2940 0.0449
H -1.9745 -0.3252 -0.6257
C 0.2902 1.9710 0.8356
H 0.0475 0.4709 -1.7965
H 1.9732 1.0688 1.9712
C 0.0328 -0.5012 -1.3076
H 0.7940 -1.4568 0.4497
H -0.9957 -2.8986 -1.1588
H 1.7788 -0.1223 -0.1373
H 0.4896 1.3954 2.9750
O -1.4976 -2.2769 -0.6233
H -0.9044 0.1824 1.3316
C 0.7520 -0.4522 0.0291
C 0.0741 0.4906 0.9897
H -0.5340 2.6370 1.0384
C 0.9062 1.2332 1.9931

Structure: OC[C@H](Br)CC1CC1

27
C12H10F3NO
O 1.3803 -2.2640 1.9964
C 0.6724 3.3147 -0.5580
C -0.0220 -1.0029 -0.9764
F 0.9117 -4.4369 2.1702
H 0.7353 -2.2918 -2.5630
H -0.2347 4.9076 0.5648
H -1.9563 -0.2754 -1.5064
C 0.4951 2.0572 -1.1182
H -0.6887 0.0450 -2.6742
C -0.3722 3.9276 0.1308
C -0.9097 0.0215 -1.6066
H 1.6232 3.8189 -0.6582
H -2.7184 1.5071 -0.2173
C -0.7293 1.3945 -1.0063
C 1.3365 -2.7431 -0.4528
H -0.1716 -0.3572 1.0403
H -2.4059 3.7408 0.7886
H 1.3100 1.5777 -1.6458
C 0.7171 -3.2257 2.6804
N 0.1624 -1.0407 0.3841
C -1.5900 3.2732 0.2556
C 0.6888 -2.0471 -1.5161
F 1.1694 -3.2119 3.9196
C -1.7651 2.0117 -0.3105
F -0.5976 -3.0103 2.7039
C 0.9845 -2.0849 0.6891
H 1.9747 -3.6056 -0.5142

Structure: FC(F)(F)Oc1ccc(Cc2ccccc2)[nH]1